Computed proton affinities of C[Si](C)(C)C=CC1CC1CC(=O)O (isolated molecules, 298.15 K, machine-learned potential, ±0.02 eV):

{"ion_formed": "C[Si](C)(C)C=CC1CC1CC(O)=[OH+]", "atom": "O", "proton_affinity_ev": 8.758}